Enthalpies of isomers of C9H13Cl, calculated (gas phase, 298.15 K, ±0.5 kcal/mol)

isomer	relative enthalpy (kcal/mol)
CC(C)/C=C/C=C/C=C\Cl	0.0
CC/C=C/C=C/C=C/CCl	1.1
ClCC=C=CCC1CCC1	27.1